**Conformers of CN(NC(C)(C)C)[C@H]1CNO[C@@H]1F (computed, gas phase, atoms numbered as in the SMILES, hydrogens last, from a machine-learned potential, ±0.1 kcal/mol)**

| conformer | shape | ΔE (kcal/mol) |
| --- | --- | --- |
| 1 | C1-N2-N3-C4 109°; N2-N3-C4-C5 67°; C1-N2-C8-C9 -65° | 0.00 |
| 2 | C1-N2-N3-C4 110°; N2-N3-C4-C5 -65°; C1-N2-C8-C9 71°; hydrogen bond N3-H···O11 2.29 Å | 1.46 |
| 3 | C1-N2-N3-C4 -108°; N2-N3-C4-C5 64°; C1-N2-C8-C9 170° | 1.56 |
| 4 | C1-N2-N3-C4 -101°; N2-N3-C4-C5 -70°; C1-N2-C8-C9 172° | 2.13 |
| 5 | C1-N2-N3-C4 126°; N2-N3-C4-C5 174°; C1-N2-C8-C9 -58° | 3.91 |